Conformers, calculated (gas phase, atoms numbered as in the SMILES, hydrogens last, ±0.1 kcal/mol)

**CCOc1cc(C#N)sc1C(F)(F)F**

conformer: shape | energy above the lowest (kcal/mol)
1: C1-C2-O3-C4 -180°; C2-O3-C4-C5 0°; S9-C10-C11-F12 -121° | 0.00
2: C1-C2-O3-C4 -76°; C2-O3-C4-C5 -9°; S9-C10-C11-F12 0° | 0.87

**FC(F)c1nncc2ccccc12**

1: F1-C2-C4-N5 121° | 0.00
2: F1-C2-C4-N5 2° | 4.30

**CC(C)c1nc(S)co1**

1: C1-C2-C4-N5 -113°; N5-C6-S7-H17 57° | 0.00
2: C1-C2-C4-N5 -118°; N5-C6-S7-H17 -3° | 0.56
3: C1-C2-C4-N5 111°; N5-C6-S7-H17 177° | 0.90
4: C1-C2-C4-N5 -118°; N5-C6-S7-H17 -178° | 1.12

**C[C@H](CCO)Oc1cnn(C(=O)O)n1**

1: C1-C2-C3-C4 176°; C2-C3-C4-O5 -63°; C3-C4-O5-H23 85°; C1-C2-O6-C7 -140°; C2-O6-C7-C8 171°; hydrogen bond O5-H···N14 2.11 Å; hydrogen bond O13-H···N9 2.02 Å | 0.00
2: C1-C2-C3-C4 176°; C2-C3-C4-O5 -61°; C3-C4-O5-H23 176°; C1-C2-O6-C7 -80°; C2-O6-C7-C8 -177°; hydrogen bond O13-H···N9 1.99 Å | 2.14
3: C1-C2-C3-C4 62°; C2-C3-C4-O5 57°; C3-C4-O5-H23 179°; C1-C2-O6-C7 -79°; C2-O6-C7-C8 -178°; hydrogen bond O13-H···N9 1.99 Å | 3.02
4: C1-C2-C3-C4 -58°; C2-C3-C4-O5 -70°; C3-C4-O5-H23 44°; C1-C2-O6-C7 -77°; C2-O6-C7-C8 180°; hydrogen bond O13-H···N9 2.00 Å | 3.10
5: C1-C2-C3-C4 176°; C2-C3-C4-O5 179°; C3-C4-O5-H23 65°; C1-C2-O6-C7 -79°; C2-O6-C7-C8 179°; hydrogen bond O13-H···N9 2.00 Å | 3.30

**COCOC(=O)[C@H](O)C(N)=O**

1: C1-O2-C3-O4 66°; O2-C3-O4-C5 80°; C3-O4-C5-O6 13°; O4-C5-C7-O8 -163°; C5-C7-O8-H18 -11°; hydrogen bond O8-H···O6 2.02 Å | 0.00
2: C1-O2-C3-O4 -69°; O2-C3-O4-C5 162°; C3-O4-C5-O6 10°; O4-C5-C7-O8 -162°; C5-C7-O8-H18 -14°; hydrogen bond O8-H···O6 2.04 Å | 0.86
3: C1-O2-C3-O4 -69°; O2-C3-O4-C5 -177°; C3-O4-C5-O6 1°; O4-C5-C7-O8 9°; C5-C7-O8-H18 -124°; hydrogen bond O8-H···O11 1.94 Å; hydrogen bond N10-H···O6 2.14 Å | 1.23
4: C1-O2-C3-O4 67°; O2-C3-O4-C5 169°; C3-O4-C5-O6 1°; O4-C5-C7-O8 -180°; C5-C7-O8-H18 4°; hydrogen bond O8-H···O6 1.98 Å | 2.17

**CNc1cnc(C(F)(F)C(C)=O)c(N[C@H](C)c2nnsn2)c1**

1: C1-N2-C3-C4 166°; N5-C6-C7-F8 -130°; C6-C7-C10-C11 86°; C6-C13-N14-C15 -164°; C13-N14-C15-C16 178° | 0.00
2: C1-N2-C3-C4 166°; N5-C6-C7-F8 -135°; C6-C7-C10-C11 -83°; C6-C13-N14-C15 -173°; C13-N14-C15-C16 -172° | 1.14
3: C1-N2-C3-C4 -15°; N5-C6-C7-F8 -138°; C6-C7-C10-C11 -83°; C6-C13-N14-C15 -170°; C13-N14-C15-C16 -174° | 1.91
4: C1-N2-C3-C4 166°; N5-C6-C7-F8 -139°; C6-C7-C10-C11 -88°; C6-C13-N14-C15 160°; C13-N14-C15-C16 -66°; hydrogen bond N14-H···O12 2.29 Å | 2.24
5: C1-N2-C3-C4 168°; N5-C6-C7-F8 -135°; C6-C7-C10-C11 -86°; C6-C13-N14-C15 161°; C13-N14-C15-C16 86°; hydrogen bond N14-H···O12 2.10 Å | 2.98